Calculated isomers of C6H4N2O3 (isolated molecules, 298.15 K, ±2 kJ/mol)

isomer: ΔH relative to the lowest isomer listed (kJ/mol)
O=Cc1ccncc1[N+](=O)[O-]: 18
O=Cc1cnccc1[N+](=O)[O-]: 17
O=Cc1cncc([N+](=O)[O-])c1: 0